Calculated electron affinities of radicals (gas phase, 298.15 K, from a machine-learned potential, ±2 kJ/mol)

| radical | anion | electron affinity (kJ/mol) |
| --- | --- | --- |
| [CH2]C(=O)C=CCNC(C)=O | [CH2-]C(=O)C=CCNC(C)=O | 260.0 |
| CC(=O)C=CC[N]C(C)=O | CC(=O)C=CC[N-]C(C)=O | 304.0 |
| [CH2]C(=O)NCC=CC(C)=O | [CH2-]C(=O)NCC=CC(C)=O | 185.8 |
| [CH2]C(=O)C=CCO | [CH2-]C(=O)C=CCO | 240.3 |
| CC(=O)C=CC[O] | CC(=O)C=CC[O-] | 232.4 |
| [CH2]C(=O)C=CCOC(C)=O | [CH2-]C(=O)C=CCOC(C)=O | 213.4 |
| [CH2]C(=O)OCC=CC(C)=O | [CH2-]C(=O)OCC=CC(C)=O | 205.1 |